## Vibrations, computed (gas phase, harmonic)

### NC(=O)[C@@](Sc1noc(N)n1)(C(=O)O)c1nnon1, C6H5N7O5S

Vibrational wavenumbers, cm⁻¹: 32, 34, 51, 60, 72, 101, 107, 119, 185, 190, 242, 254, 296, 335, 343, 355, 380, 395, 401, 409, 431, 465, 484, 506, 584, 624, 663, 668, 686, 696, 720, 734, 756, 775, 779, 873, 900, 940, 953, 975, 994, 1001, 1039, 1050, 1100, 1121, 1125, 1252, 1288, 1314, 1392, 1418, 1455, 1497, 1544, 1571, 1608, 1611, 1696, 1735, 1851, 3320, 3582, 3604, 3721, 3723
Zero-point energy: 390 kJ/mol
Entropy at 298.15 K (vibrations below 60 cm^-1 counted as 60): 555.0 J/(mol K)
Rotational constants (GHz): 0.724, 0.252, 0.242

### NC(=O)[C@@H](c1cccc(CO)n1)[C@@]12CCCC[C@@H]1CCCN2, C17H25N3O2

Vibrational wavenumbers, cm⁻¹: 25, 42, 54, 64, 75, 102, 134, 141, 163, 183, 192, 197, 212, 227, 243, 278, 315, 324, 351, 357, 391, 412, 418, 425, 441, 458, 474, 488, 535, 538, 559, 606, 621, 626, 640, 674, 708, 749, 759, 781, 815, 818, 838, 844, 866, 892, 897, 911, 919, 933, 954, 968, 992, 1009, 1018, 1020, 1027, 1039, 1047, 1052, 1090, 1094, 1099, 1102, 1116, 1126, 1138, 1165, 1172, 1176, 1178, 1212, 1226, 1236, 1251, 1261, 1266, 1280, 1287, 1301, 1306, 1308, 1327, 1338, 1342, 1368, 1373, 1379, 1385, 1393, 1397, 1404, 1407, 1417, 1458, 1474, 1482, 1488, 1493, 1495, 1501, 1501, 1504, 1517, 1518, 1528, 1622, 1629, 1641, 1748, 2947, 3007, 3017, 3024, 3026, 3031, 3034, 3040, 3048, 3048, 3066, 3072, 3078, 3080, 3086, 3090, 3097, 3099, 3185, 3201, 3225, 3524, 3604, 3679, 3748
Zero-point energy: 1079 kJ/mol
Entropy at 298.15 K (vibrations below 60 cm^-1 counted as 60): 604.5 J/(mol K)
Rotational constants (GHz): 0.414, 0.230, 0.202

### NC(=O)[C@@H](c1cccc(CO)n1)[C@@]12CCCC[C@H]1CCCN2, C17H25N3O2

Vibrational wavenumbers, cm⁻¹: 28, 40, 54, 66, 71, 108, 114, 148, 162, 188, 202, 217, 251, 256, 286, 305, 323, 348, 358, 377, 403, 416, 429, 434, 441, 474, 491, 505, 520, 552, 565, 595, 613, 622, 634, 698, 734, 758, 776, 798, 809, 822, 838, 854, 862, 887, 894, 909, 912, 926, 936, 980, 993, 1007, 1013, 1018, 1031, 1039, 1050, 1055, 1082, 1102, 1118, 1119, 1125, 1142, 1156, 1167, 1170, 1178, 1198, 1213, 1219, 1230, 1256, 1265, 1268, 1274, 1285, 1296, 1318, 1330, 1335, 1338, 1359, 1368, 1372, 1376, 1380, 1385, 1392, 1399, 1405, 1410, 1460, 1475, 1488, 1492, 1498, 1499, 1501, 1505, 1508, 1513, 1517, 1520, 1611, 1627, 1641, 1747, 2952, 3008, 3009, 3015, 3019, 3033, 3037, 3039, 3045, 3065, 3071, 3073, 3079, 3086, 3088, 3091, 3129, 3140, 3185, 3198, 3209, 3450, 3493, 3667, 3685
Zero-point energy: 1081 kJ/mol
Entropy at 298.15 K (vibrations below 60 cm^-1 counted as 60): 596.6 J/(mol K)
Rotational constants (GHz): 0.426, 0.240, 0.229

### NC(=O)[C@@H](c1cccc(CO)n1)[C@]12CCCC[C@@H]1CCCN2, C17H25N3O2

Vibrational wavenumbers, cm⁻¹: 22, 34, 54, 64, 85, 114, 122, 141, 152, 189, 195, 218, 234, 252, 285, 296, 301, 310, 317, 327, 363, 382, 412, 427, 438, 445, 472, 493, 517, 545, 550, 582, 597, 616, 638, 657, 707, 732, 757, 791, 808, 828, 839, 846, 862, 877, 892, 901, 911, 922, 936, 974, 986, 990, 1005, 1011, 1011, 1020, 1048, 1056, 1082, 1092, 1101, 1113, 1118, 1126, 1156, 1161, 1172, 1179, 1198, 1206, 1212, 1228, 1246, 1252, 1273, 1281, 1288, 1296, 1302, 1322, 1334, 1337, 1359, 1367, 1369, 1374, 1379, 1387, 1393, 1404, 1407, 1411, 1425, 1469, 1488, 1489, 1491, 1497, 1502, 1502, 1505, 1513, 1514, 1521, 1620, 1630, 1639, 1759, 2956, 3010, 3011, 3017, 3031, 3036, 3041, 3042, 3059, 3066, 3070, 3075, 3082, 3087, 3093, 3094, 3116, 3135, 3189, 3214, 3251, 3514, 3596, 3736, 3840
Zero-point energy: 1079 kJ/mol
Entropy at 298.15 K (vibrations below 60 cm^-1 counted as 60): 604.1 J/(mol K)
Rotational constants (GHz): 0.475, 0.205, 0.181